## Conformers of c1cc([C@H]2CO2)ccc1[C@@H]1CO1 (calculated, gas phase, atoms numbered as in the SMILES, hydrogens last, ±0.004 eV)

| conformer | shape | relative energy (eV) |
| --- | --- | --- |
| 1 | C2-C3-C4-C5 -49°; C8-C9-C10-C11 49° | 0.000 |
| 2 | C2-C3-C4-C5 132°; C8-C9-C10-C11 48° | 0.006 |